Proton affinities, calculated (gas phase, 298.15 K, ±2 kJ/mol)

C=CC1CCC(C2CC2)C(OC(C)=O)C1

ion formed: atom, proton affinity (kJ/mol)
C=CC1CCC(C2CC2)C(OC(C)=[OH+])C1: O, 857
C=CC1CCC(C2CC2)C([OH+]C(C)=O)C1: O, 805

NCC(=O)CC(=O)c1ccc(N)cc1

Nc1ccc(C(=O)CC(=O)C[NH3+])cc1: N, 965
NCC(=O)CC(=[OH+])c1ccc(N)cc1: O, 962
NCC(=O)CC(=O)c1ccc([NH3+])cc1: N, 859

COC(=O)c1ccc(C=O)cc1

COC(=O)c1ccc(C=[OH+])cc1: O, 826
COC(=[OH+])c1ccc(C=O)cc1: O, 825
C[OH+]C(=O)c1ccc(C=O)cc1: O, 740

C=CC(C)(C)CS(C)(=O)=O

C=CC(C)(C)CS(C)(=O)=[OH+]: O, 849

CC(CN(C)C)CN(C)C

CC(CN(C)C)C[NH+](C)C: N, 1029

OCC1CC(F)CO1

OCC1CC(F)C[OH+]1: O, 834
[OH2+]CC1CC(F)CO1: O, 826

COc1cccc2cc(C(F)(F)F)[nH]c12

C[OH+]c1cccc2cc(C(F)(F)F)[nH]c12: O, 762

N#CN1CC(N)CC1=O

N#CN1CC([NH3+])CC1=O: N, 840
[NH+]#CN1CC(N)CC1=O: N, 836
N#CN1CC(N)CC1=[OH+]: O, 826

C=COC(C=C[Si](C)(C)C)C(C)C

C=C[OH+]C(C=C[Si](C)(C)C)C(C)C: O, 819

N#CCNC(=O)CC#N

N#CCNC(=[OH+])CC#N: O, 789
N#CCNC(=O)CC#[NH+]: N, 763

CC(=O)NC(O)C=CC(=O)c1ccc(Cl)cc1

CC(=[OH+])NC(O)C=CC(=O)c1ccc(Cl)cc1: O, 935
CC(=O)NC(O)C=CC(=[OH+])c1ccc(Cl)cc1: O, 903